Calculated reaction thermochemistry (gas phase, 298.15 K, ±2 kJ/mol):

reaction: type | heat of reaction (kJ/mol)
- O=C1CCC1C(F)F + C ⇌ CC1CCC1=O + FCF: exchange of groups with methane | 30
- O=C1CCC1C(F)F + NO ⇌ ON=C1CCC1C(F)F + O: oxime formation | -38
- O=C1CCC1C(F)F + C#N ⇌ N#CC1(O)CCC1C(F)F: addition of hydrogen cyanide to the carbonyl group | -43
- O=C1CCC1C(F)F + CN ⇌ CN=C1CCC1C(F)F + O: imine formation with methylamine | -9
- O=C1CCC1C(F)F + ClCl ⇌ O=C1CCC1C(F)(F)Cl + Cl: chlorination of a saturated carbon | -121
- O=C1CCC1C(F)F + CO ⇌ COC1(O)CCC1C(F)F: addition of methanol to the carbonyl group | -44
- O=C1CCC1C(F)F + O ⇌ OC1(O)CCC1C(F)F: hydration of the carbonyl group | -27
- O=C1CCC1C(F)F + [H][H] ⇌ OC1CCC1C(F)F: hydrogenation of the C=O bond | -64
- O=C1CCC1C1CC1 + CN ⇌ CN=C1CCC1C1CC1 + O: imine formation with methylamine | -4
- O=C1CCC1C1CC1 + [H][H] ⇌ OC1CCC1C1CC1: hydrogenation of the C=O bond | -58
- O=C1CCC1C1CC1 + C#N ⇌ N#CC1(O)CCC1C1CC1: addition of hydrogen cyanide to the carbonyl group | -50
- O=C1CCC1C1CC1 + NO ⇌ ON=C1CCC1C1CC1 + O: oxime formation | -35
- O=C1CCC1C1CC1 + [H][H] ⇌ CC(C)C1CCC1=O: opening of the three-membered ring with hydrogen | -161
- O=C1CCC1C1CC1 + CO ⇌ COC1(O)CCC1C1CC1: addition of methanol to the carbonyl group | -40
- O=C1CCC1C1CC1 + ClCl ⇌ O=C1C(Cl)CC1C1CC1 + Cl: chlorination of a saturated carbon | -116
- O=C1CCC1C1CC1 + ClCl ⇌ O=C1CCC1(Cl)C1CC1 + Cl: chlorination of a saturated carbon | -127
- O=C1CCC1C1CCC1 + [H][H] ⇌ OC1CCC1C1CCC1: hydrogenation of the C=O bond | -55
- O=C1CCC1C1CCC1 + ClCl ⇌ O=C1CCC1C1(Cl)CCC1 + Cl: chlorination of a saturated carbon | -140
- O=C1CCC1C1CCC1 + [H][H] ⇌ CCC(C)C1CCC1=O: opening of the four-membered ring with hydrogen | -147
- O=C1CCC1C1CCC1 + ClCl ⇌ O=C1CCC1C1CCC1Cl + Cl: chlorination of a saturated carbon | -138
- O=C1CCC1C1CCC1 + C#N ⇌ N#CC1(O)CCC1C1CCC1: addition of hydrogen cyanide to the carbonyl group | -48
- O=C1CCC1C1CCC1 + CO ⇌ COC1(O)CCC1C1CCC1: addition of methanol to the carbonyl group | -39
- O=C1CCC1C1CCC1 + [H][H] ⇌ CCCCC1CCC1=O: opening of the four-membered ring with hydrogen | -142
- O=C1CCC1C1CCC1 + NO ⇌ ON=C1CCC1C1CCC1 + O: oxime formation | -35
- O=C1CCC1CO + CN ⇌ CN=C1CCC1CO + O: imine formation with methylamine | -10
- O=C1CCC1CO + O ⇌ OCC1CCC1(O)O: hydration of the carbonyl group | -23
- O=C1CCC1CO ⇌ C=C1CCC1=O + O: loss of water | 39
- O=C1CCC1CO + CO ⇌ COC1(O)CCC1CO: addition of methanol to the carbonyl group | -40
- O=C1CCC1CO + ClCl ⇌ O=C1CC(Cl)C1CO + Cl: chlorination of a saturated carbon | -124
- O=C1CCC1CO + [H][H] ⇌ OCC1CCC1O: hydrogenation of the C=O bond | -56
- O=C1CCC1CO + ClCl ⇌ O=C1CCC1C(O)Cl + Cl: chlorination of a saturated carbon | -143
- O=C1CCC1CO + C ⇌ CC1CCC1=O + CO: exchange of groups with methane | 27